Isomers of C19H18N2OS, computed (gas phase, 298.15 K, from a machine-learned potential, ±0.04 eV)

isomer: enthalpy above the lowest of these (eV)
- O[C@H](c1cccc2c1SCCCC2)c1cccc2ncncc12: 0.000
- COc1cc2cscc2cc1/C=N/[C@H]1CCCc2cccnc21: 1.017
- C[C@H](C/C=N\O)c1ccc2ccc(Sc3ccncc3)cc2c1: 1.577